Geometry and vibrations, computed (isolated molecules, Å, at the energy minimum)

CN[C@@H]1OS[C@@H]2CC[C@@H](/C=C/c3cnc(C(C)(C)C)cn3)C[C@@H]12, C18H27N3OS:

Frequencies (harmonic, cm-1): 16, 23, 29, 34, 46, 63, 84, 95, 127, 136, 155, 176, 199, 220, 227, 242, 255, 259, 281, 309, 323, 328, 332, 346, 357, 370, 395, 416, 440, 450, 462, 468, 492, 498, 527, 549, 591, 597, 627, 652, 732, 738, 773, 788, 806, 821, 851, 860, 877, 900, 912, 933, 935, 950, 951, 958, 960, 965, 981, 996, 1003, 1045, 1053, 1054, 1058, 1080, 1094, 1118, 1132, 1149, 1157, 1164, 1167, 1172, 1193, 1210, 1234, 1246, 1248, 1254, 1255, 1266, 1287, 1295, 1317, 1324, 1326, 1330, 1340, 1345, 1354, 1364, 1375, 1386, 1394, 1396, 1400, 1407, 1427, 1438, 1462, 1484, 1488, 1495, 1496, 1497, 1502, 1503, 1506, 1513, 1518, 1519, 1534, 1537, 1564, 1617, 1708, 3007, 3016, 3017, 3019, 3024, 3028, 3029, 3030, 3034, 3036, 3041, 3082, 3085, 3090, 3099, 3102, 3104, 3107, 3111, 3128, 3132, 3135, 3145, 3151, 3162, 3199, 3566
Zero-point energy: 11.739 eV
Entropy at 298.15 K (vibrations below 60 cm^-1 counted as 60): 667.0 J/(mol K)
Rotational constants (GHz): 0.701, 0.067, 0.064

50
C18H27N3OS
H 1.5029 -1.1333 0.5517
H -0.9677 -5.0322 -4.5911
C -0.6993 -1.1946 -2.6164
H -0.9570 3.1509 2.6795
H -0.4704 4.5853 4.3724
C -0.3159 2.2832 2.7390
C 0.1032 2.6733 5.2494
C -0.8431 3.8603 5.0968
H -2.3293 -1.6157 -4.8915
H 0.2352 -2.7664 -3.7372
H -0.3261 -0.0924 -5.0372
H -0.9367 -4.5142 -2.8949
H 1.3816 3.6931 6.6621
H -2.2800 -5.4749 -3.4846
C 0.3903 0.0681 -0.7620
C 0.2815 1.9134 3.9476
H 2.1665 2.3441 5.8236
C 1.6392 -0.5916 -4.3586
H 2.2508 -1.4870 -4.2248
H -1.8401 3.5434 4.7889
H 2.3928 0.3893 -2.5818
H -1.3514 -0.3331 -2.7951
H -1.2183 -1.8501 -1.9157
H -1.4434 1.3474 6.0072
C 0.8831 -0.2502 0.4391
C 0.6478 0.5314 1.6556
C -0.4296 -1.9158 -3.9224
H 0.2020 0.8589 6.4295
O -1.0883 -2.8739 -5.9737
N 1.0708 0.8327 3.9931
H 1.8953 3.8744 4.9802
H -3.1615 -3.7071 -4.6051
C -0.4590 1.7134 6.3017
N -0.1418 1.6103 1.6042
H 1.8848 -0.7150 2.9075
C 1.4301 0.1240 -3.0206
C 1.2446 0.1583 2.8631
C 0.2796 -0.9924 -4.8955
H -0.5575 2.2288 7.2578
H 2.1640 0.0643 -5.0543
C -1.6272 -2.4319 -4.6930
S 0.2567 -1.9566 -6.4266
H -0.2240 0.9597 -0.8470
H 1.2239 -1.6018 -1.7602
N -2.3420 -3.4817 -4.0610
H -0.9368 4.3687 6.0562
C 1.4757 3.1768 5.7061
C -1.5806 -4.6884 -3.7554
H 0.8945 1.0624 -3.1957
C 0.6304 -0.7156 -2.0110

CN[C@@H]1OS[C@@H]2CC[C@H](/C=C/c3cnc(C(C)(C)C)cn3)C[C@@H]12, C18H27N3OS:

Frequencies (harmonic, cm-1): 9, 20, 31, 35, 44, 53, 83, 99, 119, 141, 169, 191, 208, 222, 234, 241, 251, 262, 282, 309, 324, 329, 333, 348, 356, 375, 398, 417, 435, 448, 466, 479, 495, 506, 525, 556, 592, 608, 645, 671, 719, 732, 772, 792, 802, 825, 843, 864, 871, 895, 906, 929, 936, 950, 952, 958, 959, 962, 965, 1002, 1002, 1009, 1044, 1052, 1053, 1074, 1096, 1108, 1131, 1137, 1157, 1159, 1166, 1183, 1193, 1219, 1234, 1237, 1246, 1246, 1258, 1267, 1289, 1306, 1318, 1325, 1328, 1329, 1341, 1349, 1361, 1372, 1375, 1387, 1394, 1396, 1400, 1406, 1427, 1439, 1463, 1484, 1488, 1496, 1496, 1497, 1503, 1504, 1506, 1513, 1515, 1519, 1534, 1537, 1564, 1620, 1702, 3014, 3018, 3022, 3026, 3027, 3029, 3030, 3034, 3043, 3048, 3050, 3082, 3088, 3092, 3097, 3102, 3104, 3108, 3111, 3128, 3132, 3133, 3146, 3161, 3173, 3202, 3566
Zero-point energy: 11.745 eV
Entropy at 298.15 K (vibrations below 60 cm^-1 counted as 60): 664.2 J/(mol K)
Rotational constants (GHz): 0.465, 0.089, 0.085

50
C18H27N3OS
H -4.8074 -4.2316 -1.1925
H -1.4574 -5.8728 -1.0562
H -0.5124 5.7780 1.0594
H 1.7077 -0.8824 2.0726
H 4.6424 2.0552 0.2441
C 2.7092 1.3376 0.8522
C -2.8355 -4.3612 -0.3206
C -3.3083 -5.2063 0.8584
H 4.1717 0.5550 -0.5359
C 1.6536 0.3758 0.3906
H 0.0598 -1.1072 -1.3731
H 3.1758 0.9063 1.7405
H -1.5251 -3.9696 2.1478
H -2.2265 4.2947 0.8497
H 1.2618 2.5383 1.9448
C -1.7339 -3.3963 0.0760
H -3.7087 -4.5881 1.6626
C 1.2627 -0.6865 1.1034
C -0.3123 -1.7352 -0.5736
H 1.7159 5.4542 0.7462
H -4.4241 -2.8941 -0.1015
H -1.1245 2.9746 0.5061
C 0.2198 -1.6420 0.7192
C -1.3041 4.0353 0.3363
H -3.0838 -5.9689 -1.7429
C 1.6144 3.4306 0.0129
C 2.0880 2.6923 1.2497
O 0.8492 5.3390 -1.1333
C 2.7774 3.6590 -0.9354
N -1.2722 -2.5899 -0.8934
C 1.0127 4.8053 0.2139
H 2.5559 1.8066 -1.9875
H 1.1803 0.5800 -0.5644
H 3.5682 4.1968 -0.4033
H -2.5051 -5.8236 1.2622
C -2.2997 -5.2829 -1.4201
C 3.3322 2.3381 -1.4330
H -3.7034 -2.9481 -1.7152
H 4.1680 2.4917 -2.1165
H 0.8706 2.8310 -0.5200
N -0.2202 4.8230 0.9145
C -4.0164 -3.5546 -0.8679
H -1.9681 -4.7005 -2.2774
H -4.1028 -5.8733 0.5242
C -1.1851 -3.3203 1.3542
S 2.0520 4.7646 -2.1720
N -0.2191 -2.4596 1.6812
C 3.8012 1.5300 -0.2165
H -1.4352 4.2051 -0.7344
H 2.8410 3.2972 1.7641

CN[C@@H]1OS[C@H]2CC[C@@H](/C=C/c3cnc(C(C)(C)C)cn3)C[C@@H]12, C18H27N3OS:

Frequencies (harmonic, cm-1): 16, 21, 41, 44, 51, 80, 84, 114, 134, 152, 153, 186, 195, 211, 217, 233, 245, 260, 273, 294, 298, 306, 327, 342, 359, 367, 409, 421, 445, 460, 475, 496, 512, 529, 578, 589, 605, 622, 652, 676, 718, 742, 762, 780, 795, 809, 852, 858, 865, 886, 901, 924, 934, 949, 955, 958, 959, 964, 967, 1006, 1011, 1039, 1046, 1048, 1053, 1062, 1072, 1103, 1120, 1142, 1152, 1155, 1161, 1177, 1196, 1223, 1227, 1245, 1246, 1249, 1251, 1274, 1301, 1305, 1314, 1317, 1326, 1335, 1341, 1346, 1348, 1360, 1370, 1379, 1398, 1400, 1406, 1407, 1418, 1432, 1460, 1484, 1487, 1488, 1490, 1491, 1498, 1503, 1506, 1509, 1513, 1513, 1531, 1535, 1567, 1618, 1706, 2973, 3018, 3026, 3030, 3031, 3032, 3034, 3040, 3041, 3067, 3070, 3080, 3083, 3088, 3097, 3107, 3109, 3112, 3114, 3118, 3132, 3132, 3151, 3163, 3169, 3171, 3535
Zero-point energy: 11.743 eV
Entropy at 298.15 K (vibrations below 60 cm^-1 counted as 60): 662.3 J/(mol K)
Rotational constants (GHz): 0.680, 0.071, 0.068

50
C18H27N3OS
N 5.0383 3.9399 -1.0960
H 3.1026 3.5893 -1.6874
H -6.0313 -0.8757 -0.7566
C -3.8437 -2.3269 0.0232
H 4.7265 -0.1478 1.4170
H -4.5499 -4.1342 -1.9340
H 1.9345 0.8816 2.0849
H 4.4787 1.3904 -1.1135
C -1.3603 -1.3853 0.5189
C -0.0295 -0.8610 0.8375
C 4.3515 1.9008 0.9775
C -5.1161 -4.2034 -1.0055
C 2.2589 -0.0247 0.1656
H 4.5862 5.9707 -0.6011
H 4.4324 5.5238 -2.3058
C 0.8970 -0.5922 -0.0880
H -5.3829 -1.7140 -2.1691
H -4.6232 -4.9296 -0.3588
C 3.7925 1.9215 -0.4520
C 2.6143 0.1535 1.6344
H -2.0424 -1.4065 2.5602
H 2.9889 -0.7132 -0.2825
H -7.0548 -3.3812 0.6924
H -6.1108 -4.5802 -1.2462
H -6.9302 -2.2119 -1.4846
H 5.6599 3.7634 -0.3175
C -2.8967 -2.1075 -0.9901
C 2.3899 1.3234 -0.5483
H -6.1778 -2.0624 1.4864
S 3.6373 3.4116 1.7182
C 5.0180 5.3661 -1.4012
H 0.1701 -0.6897 1.8885
N -1.6776 -1.6452 -0.7611
C -5.2334 -2.8451 -0.3049
N -3.5241 -2.0729 1.2908
C 3.7482 3.3987 -0.8291
O 3.0453 4.0298 0.2721
H 4.2999 0.7997 2.8249
H 2.4952 -0.7871 2.1745
C -2.2946 -1.6099 1.5265
H 2.1250 1.2177 -1.6027
C -5.9320 -1.8488 -1.2374
H -3.1415 -2.3152 -2.0243
C 4.0504 0.6346 1.7753
C -6.0654 -3.0094 0.9620
H 6.0333 5.7032 -1.5951
H 1.6736 2.0180 -0.1034
H 0.6373 -0.7754 -1.1258
H 5.4343 2.0324 0.9416
H -5.6021 -3.7137 1.6501

NCNC(=O)NCCO, C4H11N3O2:

Frequencies (harmonic, cm-1): 36, 95, 115, 159, 192, 207, 278, 305, 359, 412, 491, 529, 620, 641, 677, 693, 790, 811, 877, 930, 988, 1014, 1060, 1104, 1126, 1150, 1198, 1250, 1262, 1304, 1324, 1361, 1384, 1404, 1448, 1476, 1484, 1495, 1512, 1530, 1607, 1645, 1746, 2994, 3020, 3040, 3063, 3077, 3106, 3504, 3529, 3597, 3643, 3651
Zero-point energy: 4.731 eV
Entropy at 298.15 K (vibrations below 60 cm^-1 counted as 60): 406.3 J/(mol K)
Rotational constants (GHz): 3.362, 0.895, 0.761

20
C4H11N3O2
O -1.5925 0.6195 2.8415
H -3.1528 -0.2382 1.9103
N 1.8108 0.3769 -0.3263
H -1.6650 -1.1871 1.8182
H -1.9224 1.4974 0.4482
H 1.5476 0.3247 -2.9406
N -0.4734 0.0812 -0.1329
O 0.6917 1.2579 1.4392
C -1.7881 0.4143 0.4022
H 1.5817 -1.6614 -0.8094
C 1.9544 -0.7297 -1.2430
N 1.1761 -0.4791 -2.4511
H -0.4051 -0.1833 -1.1061
C 0.6554 0.6109 0.3975
H 3.0247 -0.8428 -1.4247
H -2.5093 0.0098 -0.3065
C -2.0723 -0.1700 1.7806
H 1.2262 -1.2747 -3.0736
H 2.6281 0.6357 0.1984
H -0.7158 0.9380 2.5780

O=C(O)N1CCO[C@@H](S)C1, C5H9NO3S:

Frequencies (harmonic, cm-1): 34, 91, 143, 210, 246, 268, 319, 337, 390, 441, 520, 541, 544, 595, 650, 710, 776, 786, 865, 890, 958, 1000, 1030, 1053, 1114, 1123, 1151, 1207, 1247, 1272, 1301, 1325, 1344, 1363, 1374, 1410, 1418, 1490, 1498, 1505, 1509, 1793, 2696, 3015, 3018, 3037, 3114, 3127, 3159, 3160, 3814
Zero-point energy: 4.090 eV
Entropy at 298.15 K (vibrations below 60 cm^-1 counted as 60): 403.0 J/(mol K)
Rotational constants (GHz): 1.797, 0.884, 0.715

19
C5H9NO3S
O -0.8599 1.9340 1.8398
S 1.8338 -1.9927 0.3348
H -1.0177 -1.7338 0.7496
H 1.9599 0.5907 -0.6705
O -1.4917 -0.1479 2.4182
O 0.8448 -0.6899 -1.8393
C -1.0073 0.6071 1.6047
C -0.7645 -1.0981 -0.0921
H 1.3566 1.2181 -2.2191
H 1.5327 -1.0625 1.2493
H -1.2038 2.0622 2.7299
H 0.1298 2.1432 -0.1869
H -1.5929 -1.0920 -0.8081
C -0.1096 1.1880 -0.6414
N -0.5297 0.2490 0.3879
H -0.9225 1.3293 -1.3605
C 1.1035 0.6166 -1.3497
H 0.2601 -2.5285 -1.3278
C 0.4784 -1.5929 -0.8188

O=C(CF)[C@@]12CCCCC[C@H]1C[C@H](/N=N/c1cncnc1)N2, C15H20FN5O:

Frequencies (harmonic, cm-1): 8, 22, 28, 61, 77, 89, 101, 110, 141, 153, 172, 208, 222, 244, 276, 285, 316, 345, 361, 376, 389, 409, 429, 457, 485, 491, 505, 533, 563, 578, 614, 626, 630, 684, 688, 735, 783, 799, 824, 843, 861, 891, 919, 928, 941, 970, 987, 994, 997, 1020, 1022, 1042, 1048, 1056, 1070, 1080, 1098, 1107, 1113, 1129, 1137, 1175, 1180, 1196, 1205, 1219, 1226, 1236, 1238, 1257, 1273, 1282, 1286, 1307, 1330, 1347, 1361, 1363, 1372, 1374, 1383, 1385, 1393, 1394, 1397, 1414, 1436, 1462, 1471, 1483, 1488, 1491, 1492, 1496, 1503, 1512, 1565, 1612, 1628, 1758, 3005, 3020, 3026, 3034, 3037, 3044, 3044, 3063, 3066, 3068, 3072, 3078, 3095, 3098, 3118, 3137, 3184, 3196, 3204, 3617
Zero-point energy: 9.501 eV
Entropy at 298.15 K (vibrations below 60 cm^-1 counted as 60): 603.8 J/(mol K)
Rotational constants (GHz): 0.567, 0.131, 0.121

42
C15H20FN5O
C 0.8388 0.4939 -0.9103
C 1.8389 0.8960 -1.9956
H 1.3947 0.2303 -0.0061
H 1.3617 1.5928 -2.6836
C -0.2883 1.5361 4.3572
N -2.4700 1.9976 5.9403
H 1.7959 -0.4976 -3.6344
C -1.2194 1.9045 6.3879
N -0.8686 1.0614 1.7182
H -3.6270 1.9221 4.2210
N -1.8376 1.4610 2.3882
H 0.5873 1.3629 3.7478
H 3.2424 -1.2570 -1.0692
H -0.5672 2.0401 -1.4457
H 3.3681 0.1708 -3.2888
H 0.3525 2.4233 0.0166
H -0.1683 -2.8308 -0.8015
N -1.0897 -0.4719 -0.0560
H 1.0438 -1.9736 0.1213
H 3.6117 -2.0267 -2.5953
C -1.2055 0.9261 0.2842
H -1.3622 -2.4834 -3.4593
H -2.6871 -1.3084 -3.3014
C 1.6484 -2.4652 -1.8886
C -0.8318 -0.6771 -2.4559
C 0.5920 -2.0523 -0.8699
C -1.8441 -1.7679 -2.7915
O -0.6763 0.1787 -3.2991
C -2.6246 1.8499 4.6236
H -1.9499 -0.9899 -0.1270
F -2.3176 -2.4617 -1.6894
C -0.0987 -0.7096 -1.1156
H -1.0794 2.0218 7.4538
H 2.0241 -3.4439 -1.5848
N -0.1144 1.6873 5.6679
C 2.4691 -0.2295 -2.8174
C -0.1276 1.6203 -0.5412
H -2.2086 1.3316 0.1337
C 2.8247 -1.5031 -2.0502
H 2.6342 1.4498 -1.4902
C -1.5536 1.6040 3.7789
H 1.1893 -2.6125 -2.8726